Vibrations (calculated, gas phase, harmonic)

CO/C(C)=N/CBr, C4H8BrNO

Frequencies (harmonic, cm-1): 61, 76, 111, 184, 206, 247, 312, 357, 486, 583, 619, 646, 807, 946, 992, 1065, 1084, 1142, 1185, 1220, 1241, 1276, 1348, 1411, 1475, 1491, 1493, 1499, 1508, 1518, 1700, 3055, 3064, 3075, 3127, 3146, 3170, 3176, 3176
Zero-point energy: 319 kJ/mol
Entropy at 298.15 K (vibrations below 60 cm^-1 counted as 60): 392.0 J/(mol K)
Rotational constants (GHz): 3.889, 0.788, 0.730

CO/C(C)=N\CBr, C4H8BrNO

Frequencies (harmonic, cm-1): 39, 74, 105, 156, 242, 251, 313, 347, 480, 569, 613, 679, 784, 940, 1001, 1062, 1110, 1129, 1178, 1207, 1244, 1276, 1317, 1419, 1477, 1489, 1490, 1504, 1514, 1520, 1719, 3048, 3055, 3093, 3118, 3129, 3168, 3180, 3184
Zero-point energy: 318 kJ/mol
Entropy at 298.15 K (vibrations below 60 cm^-1 counted as 60): 392.8 J/(mol K)
Rotational constants (GHz): 3.408, 0.897, 0.785

Fc1ccc(/C=C(/Cl)C2CC2)cc1, C11H10ClF

Frequencies (harmonic, cm-1): 37, 63, 83, 110, 167, 198, 244, 260, 329, 390, 418, 422, 431, 520, 540, 580, 643, 712, 748, 778, 797, 829, 835, 845, 861, 884, 909, 946, 963, 978, 1019, 1034, 1060, 1089, 1114, 1126, 1132, 1178, 1202, 1223, 1235, 1268, 1310, 1323, 1343, 1417, 1444, 1473, 1514, 1550, 1633, 1656, 1684, 3148, 3149, 3155, 3169, 3184, 3204, 3217, 3218, 3237, 3250
Zero-point energy: 469 kJ/mol
Entropy at 298.15 K (vibrations below 60 cm^-1 counted as 60): 450.6 J/(mol K)
Rotational constants (GHz): 1.588, 0.345, 0.306

Fc1ccc(/C=C(\Cl)C2CC2)cc1, C11H10ClF

Frequencies (harmonic, cm-1): 23, 55, 63, 109, 166, 190, 214, 296, 357, 406, 417, 423, 438, 523, 554, 594, 634, 684, 728, 776, 801, 827, 833, 849, 862, 875, 903, 951, 962, 980, 1034, 1036, 1057, 1086, 1116, 1131, 1148, 1181, 1202, 1226, 1243, 1270, 1302, 1324, 1346, 1406, 1444, 1472, 1514, 1551, 1635, 1657, 1699, 3149, 3156, 3161, 3162, 3182, 3212, 3217, 3235, 3238, 3250
Zero-point energy: 470 kJ/mol
Entropy at 298.15 K (vibrations below 60 cm^-1 counted as 60): 453.2 J/(mol K)
Rotational constants (GHz): 1.738, 0.324, 0.282

COC(=O)c1ccncc1S, C7H7NO2S

Frequencies (harmonic, cm-1): 30, 101, 150, 173, 175, 232, 262, 342, 352, 373, 421, 433, 508, 531, 680, 718, 750, 799, 852, 860, 920, 944, 992, 1008, 1065, 1132, 1141, 1186, 1209, 1230, 1259, 1308, 1329, 1428, 1480, 1497, 1508, 1512, 1579, 1624, 1752, 2681, 3069, 3154, 3162, 3185, 3192, 3236
Zero-point energy: 344 kJ/mol
Entropy at 298.15 K (vibrations below 60 cm^-1 counted as 60): 416.5 J/(mol K)
Rotational constants (GHz): 1.415, 0.803, 0.514

CC#CCC(=O)OC(=O)CCC(=O)O, C9H10O5

Frequencies (harmonic, cm-1): 26, 35, 50, 54, 70, 91, 96, 125, 140, 190, 222, 263, 279, 304, 365, 398, 459, 484, 516, 539, 559, 628, 653, 679, 722, 790, 812, 825, 911, 946, 984, 1043, 1060, 1063, 1099, 1134, 1165, 1175, 1184, 1210, 1253, 1284, 1314, 1334, 1391, 1426, 1444, 1455, 1468, 1478, 1495, 1496, 1809, 1819, 1856, 2322, 3045, 3062, 3070, 3074, 3112, 3119, 3125, 3127, 3131, 3768
Zero-point energy: 476 kJ/mol
Entropy at 298.15 K (vibrations below 60 cm^-1 counted as 60): 527.0 J/(mol K)
Rotational constants (GHz): 1.114, 0.395, 0.322